Calculated geometry (isolated molecules, Å, at the energy minimum)

C#CO/N=C/C(F)(F)/C=C(/CN)c1ccnnc1, C11H10F2N4O:

28
C11H10F2N4O
F 3.049 -1.932 0.033
H 3.265 0.598 -0.803
C -0.468 -1.195 0.223
C -1.621 -1.654 1.097
C -1.040 -0.695 -2.178
C -1.608 1.829 -1.686
N 1.758 1.030 0.556
H -1.081 1.491 0.378
C 1.983 -1.170 -0.347
C 0.785 -1.595 0.439
H -2.112 -0.757 1.483
N -1.740 1.363 -2.926
H -0.695 -2.118 2.858
C -1.187 1.058 -0.606
O 2.332 2.339 0.510
N -1.338 -2.538 2.202
C -0.876 -0.265 -0.857
F 1.817 -1.401 -1.682
H -2.358 -2.131 0.446
H -1.850 2.876 -1.565
N -1.456 0.085 -3.170
H -0.938 -3.411 1.888
H 1.010 -2.263 1.259
H -0.820 -1.717 -2.456
C 0.893 4.000 1.725
H 0.319 4.728 2.237
C 1.565 3.180 1.160
C 2.413 0.267 -0.218

Rotational constants (GHz): 0.397, 0.378, 0.296

C#CO/N=C/C(F)(F)/C=C(\CN)c1ccnnc1, C11H10F2N4O:

28
C11H10F2N4O
C -1.625 1.089 -2.253
N 1.221 -0.774 -1.397
H -3.063 1.181 -3.861
C 2.164 -2.980 1.787
N 1.456 -0.856 1.871
C 1.707 0.266 2.407
H 1.131 1.257 -1.818
H -1.233 1.392 1.573
H -0.841 1.591 -2.802
F 1.764 2.378 1.489
H 1.157 -1.402 -0.604
N -3.884 0.266 -2.237
N -3.723 -0.164 -0.985
H 1.930 -4.999 0.797
C -2.865 0.864 -2.846
F 0.426 2.013 3.167
C 2.038 -4.049 1.257
C -0.275 1.233 1.097
C 0.889 1.465 2.008
H 0.476 -1.022 -2.034
C -0.200 0.876 -0.191
H 2.492 0.412 3.143
C 1.083 0.605 -0.945
C -2.562 0.030 -0.371
H 1.943 0.857 -0.333
H -2.504 -0.370 0.633
C -1.458 0.675 -0.944
O 2.355 -1.833 2.394

Rotational constants (GHz): 0.556, 0.263, 0.216

C#CO/N=C\C(F)(F)/C=C(/CN)c1ccnnc1, C11H10F2N4O:

28
C11H10F2N4O
H 2.909 -0.964 0.610
H -1.591 2.855 -1.066
O 0.829 1.128 1.886
H -2.365 2.563 -2.467
H 0.754 2.204 -1.399
C -0.951 -2.756 0.840
C 0.818 1.198 -1.005
H -1.542 1.009 4.549
N -0.131 -3.632 0.261
H -1.532 -3.152 1.661
H -1.721 -0.750 0.987
C -0.258 -0.994 -0.584
F 2.947 0.322 -1.432
N 1.663 -0.040 1.845
C -1.567 0.892 -1.620
N 0.628 -3.232 -0.758
C 2.249 -0.113 0.720
C 0.564 -1.967 -1.165
H 1.211 -1.716 -1.995
N -1.556 2.312 -1.919
C -0.846 1.015 3.749
C 2.162 0.853 -0.445
F 2.774 2.008 -0.065
C -0.253 0.404 -1.063
C -1.062 -1.424 0.455
H -1.765 0.344 -2.544
C -0.015 1.042 2.881
H -2.353 0.589 -0.916

Rotational constants (GHz): 0.448, 0.380, 0.352

OCCc1ccc(CCO)s1, C8H12O2S:

23
C8H12O2S
H -0.876 -2.028 2.718
C -1.228 1.097 0.070
H 0.641 2.108 -3.760
H -0.472 -3.072 1.356
C -1.094 0.247 1.206
H 1.366 0.858 -2.741
C -0.758 1.103 -2.465
C 0.628 1.667 -2.766
C -0.255 -2.111 1.826
H -1.622 2.102 0.106
H 0.917 2.350 -0.981
S -0.273 -1.100 -0.793
C 1.213 -2.081 2.242
O 0.986 2.702 -1.872
H -1.488 1.910 -2.532
H 1.305 -0.154 2.371
C -0.826 0.505 -1.095
H -1.011 0.358 -3.221
C -0.591 -0.987 0.898
H -1.376 0.525 2.211
H 1.420 -2.899 2.928
H 1.848 -2.207 1.359
O 1.545 -0.895 2.935

Rotational constants (GHz): 1.766, 0.523, 0.494

O=C(CCl)CC(=O)[N+](=O)[O-], C4H4ClNO4:

14
C4H4ClNO4
N 1.100 -1.764 0.612
C 0.774 -0.494 1.466
C 0.125 0.790 -0.529
O 1.379 -0.335 2.463
O 0.384 -1.947 -0.367
C -0.918 0.887 -1.616
O 2.010 -2.462 0.990
H -1.160 -0.116 -1.960
Cl -2.416 1.633 -1.013
H -0.478 1.194 1.490
H -1.236 -0.249 0.796
O 1.282 1.049 -0.751
H -0.531 1.486 -2.432
C -0.315 0.328 0.851

Rotational constants (GHz): 2.334, 0.616, 0.584

N#CCCC(=O)OC(=O)CC1CCC1, C10H13NO3:

27
C10H13NO3
C 1.624 -3.202 -1.524
C -1.355 4.618 3.558
O 0.202 0.962 0.835
H -0.053 2.297 2.984
C -0.221 -2.330 -2.200
H 1.385 -3.688 -0.577
C -1.710 3.632 2.538
H 1.930 -0.831 0.202
C -0.493 2.809 2.130
H -2.492 2.984 2.930
H 0.112 -4.546 -2.542
H 1.015 -3.458 -3.610
O -0.139 0.802 -1.402
H -2.127 4.146 1.675
O -1.943 1.659 0.595
H -0.957 -2.579 -1.434
H 1.605 -1.162 -2.286
N -1.047 5.386 4.365
H 0.386 -1.597 0.486
H 0.290 3.443 1.713
H -0.700 -1.738 -2.974
C 0.595 -3.575 -2.613
C 0.951 -1.017 -0.248
C 0.263 0.306 -0.399
C 1.063 -1.764 -1.556
C -0.866 1.786 1.094
H 2.681 -3.344 -1.739

Rotational constants (GHz): 2.958, 0.211, 0.205